Effects of one substituent (computed, isolated molecules, 298.15 K, from a machine-learned potential, ±0.5 kcal/mol)

**Bond dissociation enthalpy**

substituent    molecule       product                bond dissociation enthalpy (kcal/mol)
vinyl          C=CC(F)CC      C=C[C](F)CC + [H]      84.3
2-furyl        CCC(F)c1ccco1  CC[C](F)c1ccco1 + [H]  86.2
methoxymethyl  CCC(F)COC      CC[C](F)COC + [H]      98.6
methoxy        CCC(F)OC       CC[C](F)OC + [H]       98.6
H              CCCF           CC[CH]F + [H]          99.6
fluoro         CCC(F)F        CC[C](F)F + [H]        101.2

substituent      molecule                           product                                    bond dissociation enthalpy (kcal/mol)
dimethylamino    CN(C)c1ccc2nc(C=O)[nH]c2c1         CN(C)c1c[c]c2nc(C=O)[nH]c2c1 + [H]         114.4
amino            Nc1ccc2nc(C=O)[nH]c2c1             Nc1c[c]c2nc(C=O)[nH]c2c1 + [H]             114.7
vinyl            C=Cc1ccc2nc(C=O)[nH]c2c1           C=Cc1c[c]c2nc(C=O)[nH]c2c1 + [H]           114.7
hydroxy          O=Cc1nc2ccc(O)cc2[nH]1             O=Cc1nc2[c]cc(O)cc2[nH]1 + [H]             114.9
acetamido        CC(=O)Nc1ccc2nc(C=O)[nH]c2c1       CC(=O)Nc1c[c]c2nc(C=O)[nH]c2c1 + [H]       115.0
acetyl           CC(=O)c1ccc2nc(C=O)[nH]c2c1        CC(=O)c1c[c]c2nc(C=O)[nH]c2c1 + [H]        115.0
carbamoyl        NC(=O)c1ccc2nc(C=O)[nH]c2c1        NC(=O)c1c[c]c2nc(C=O)[nH]c2c1 + [H]        115.0
ethynyl          C#Cc1ccc2nc(C=O)[nH]c2c1           C#Cc1c[c]c2nc(C=O)[nH]c2c1 + [H]           115.1
chloro           O=Cc1nc2ccc(Cl)cc2[nH]1            O=Cc1nc2[c]cc(Cl)cc2[nH]1 + [H]            115.1
methylsulfonyl   CS(=O)(=O)c1ccc2nc(C=O)[nH]c2c1    CS(=O)(=O)c1c[c]c2nc(C=O)[nH]c2c1 + [H]    115.4
trifluoromethyl  O=Cc1nc2ccc(C(F)(F)F)cc2[nH]1      O=Cc1nc2[c]cc(C(F)(F)F)cc2[nH]1 + [H]      115.5
nitro            O=Cc1nc2ccc([N+](=O)[O-])cc2[nH]1  O=Cc1nc2[c]cc([N+](=O)[O-])cc2[nH]1 + [H]  115.6

**Deprotonation enthalpy**

substituent      molecule                  product                      deprotonation enthalpy (kcal/mol)
carbamoyl        CC(=O)OCC(=O)C(O)C(N)=O   CC(=O)OCC(=O)[C-](O)C(N)=O   336.8
methoxycarbonyl  COC(=O)C(O)C(=O)COC(C)=O  COC(=O)[C-](O)C(=O)COC(C)=O  340.8
hydroxymethyl    CC(=O)OCC(=O)C(O)CO       CC(=O)OCC(=O)[C-](O)CO       352.8
H                CC(=O)OCC(=O)CO           CC(=O)OCC(=O)[CH-]O          353.7
ethyl            CCC(O)C(=O)COC(C)=O       CC[C-](O)C(=O)COC(C)=O       355.0
hydroxy          CC(=O)OCC(=O)C(O)O        CC(=O)OCC(=O)[C-](O)O        356.2